**Calculated bond lengths and angles (gas phase, atoms numbered as in the SMILES, hydrogens last)**

O=C([C@H]1CC[C@](O)(C(=O)O)C1)[C@H]1CNCS1:

{"bond": "O1=C2", "length_angstrom": 1.220}
{"bond": "C2-C3", "length_angstrom": 1.511}
{"bond": "C3-C4", "length_angstrom": 1.562}
{"bond": "C4-C5", "length_angstrom": 1.531}
{"bond": "C5-C6", "length_angstrom": 1.526}
{"bond": "C6-O7", "length_angstrom": 1.421}
{"bond": "C6-C8", "length_angstrom": 1.527}
{"bond": "C8=O9", "length_angstrom": 1.201}
{"bond": "C8-O10", "length_angstrom": 1.334}
{"bond": "C6-C11", "length_angstrom": 1.529}
{"bond": "C2-C12", "length_angstrom": 1.510}
{"bond": "C12-C13", "length_angstrom": 1.553}
{"bond": "C13-N14", "length_angstrom": 1.451}
{"bond": "N14-C15", "length_angstrom": 1.435}
{"bond": "C15-S16", "length_angstrom": 1.854}
{"bond": "C11-C3", "length_angstrom": 1.545}
{"bond": "S16-C12", "length_angstrom": 1.821}
{"bond": "C3-H17", "length_angstrom": 1.088}
{"bond": "C4-H18", "length_angstrom": 1.090}
{"bond": "C4-H19", "length_angstrom": 1.088}
{"bond": "C5-H20", "length_angstrom": 1.088}
{"bond": "C5-H21", "length_angstrom": 1.090}
{"bond": "O7-H22", "length_angstrom": 0.972}
{"bond": "O10-H23", "length_angstrom": 0.972}
{"bond": "C11-H24", "length_angstrom": 1.089}
{"bond": "C11-H25", "length_angstrom": 1.088}
{"bond": "C12-H26", "length_angstrom": 1.088}
{"bond": "C13-H27", "length_angstrom": 1.090}
{"bond": "C13-H28", "length_angstrom": 1.087}
{"bond": "N14-H29", "length_angstrom": 1.013}
{"bond": "C15-H30", "length_angstrom": 1.088}
{"bond": "C15-H31", "length_angstrom": 1.085}

{"angle": "O1-C2-C3", "value_degrees": 120.7}
{"angle": "O1-C2-C12", "value_degrees": 119.9}
{"angle": "C3-C2-C12", "value_degrees": 119.4}
{"angle": "C2-C3-C4", "value_degrees": 109.5}
{"angle": "C2-C3-C11", "value_degrees": 111.1}
{"angle": "C4-C3-C11", "value_degrees": 105.1}
{"angle": "C3-C4-C5", "value_degrees": 105.2}
{"angle": "C4-C5-C6", "value_degrees": 103.3}
{"angle": "C5-C6-O7", "value_degrees": 110.9}
{"angle": "C5-C6-C8", "value_degrees": 112.1}
{"angle": "C5-C6-C11", "value_degrees": 102.2}
{"angle": "O7-C6-C8", "value_degrees": 108.0}
{"angle": "O7-C6-C11", "value_degrees": 112.2}
{"angle": "C8-C6-C11", "value_degrees": 111.4}

O=C([C@H]1CC[C@](O)(C(=O)O)C1)[C@@H]1CNCS1:

{"bond": "O1=C2", "length_angstrom": 1.221}
{"bond": "C2-C3", "length_angstrom": 1.508}
{"bond": "C3-C4", "length_angstrom": 1.544}
{"bond": "C4-C5", "length_angstrom": 1.529}
{"bond": "C5-C6", "length_angstrom": 1.551}
{"bond": "C6-O7", "length_angstrom": 1.418}
{"bond": "C6-C8", "length_angstrom": 1.526}
{"bond": "C8=O9", "length_angstrom": 1.201}
{"bond": "C8-O10", "length_angstrom": 1.334}
{"bond": "C6-C11", "length_angstrom": 1.544}
{"bond": "C2-C12", "length_angstrom": 1.513}
{"bond": "C12-C13", "length_angstrom": 1.557}
{"bond": "C13-N14", "length_angstrom": 1.448}
{"bond": "N14-C15", "length_angstrom": 1.436}
{"bond": "C15-S16", "length_angstrom": 1.857}
{"bond": "C11-C3", "length_angstrom": 1.531}
{"bond": "S16-C12", "length_angstrom": 1.814}
{"bond": "C3-H17", "length_angstrom": 1.089}
{"bond": "C4-H18", "length_angstrom": 1.088}
{"bond": "C4-H19", "length_angstrom": 1.090}
{"bond": "C5-H20", "length_angstrom": 1.089}
{"bond": "C5-H21", "length_angstrom": 1.087}
{"bond": "O7-H22", "length_angstrom": 0.968}
{"bond": "O10-H23", "length_angstrom": 0.970}
{"bond": "C11-H24", "length_angstrom": 1.089}
{"bond": "C11-H25", "length_angstrom": 1.089}
{"bond": "C12-H26", "length_angstrom": 1.088}
{"bond": "C13-H27", "length_angstrom": 1.092}
{"bond": "C13-H28", "length_angstrom": 1.087}
{"bond": "N14-H29", "length_angstrom": 1.013}
{"bond": "C15-H30", "length_angstrom": 1.085}
{"bond": "C15-H31", "length_angstrom": 1.088}

{"angle": "O1-C2-C3", "value_degrees": 122.2}
{"angle": "O1-C2-C12", "value_degrees": 118.3}
{"angle": "C3-C2-C12", "value_degrees": 119.5}
{"angle": "C2-C3-C4", "value_degrees": 110.2}
{"angle": "C2-C3-C11", "value_degrees": 112.7}
{"angle": "C4-C3-C11", "value_degrees": 101.7}
{"angle": "C3-C4-C5", "value_degrees": 104.5}
{"angle": "C4-C5-C6", "value_degrees": 106.4}
{"angle": "C5-C6-O7", "value_degrees": 111.9}
{"angle": "C5-C6-C8", "value_degrees": 110.6}
{"angle": "C5-C6-C11", "value_degrees": 105.0}
{"angle": "O7-C6-C8", "value_degrees": 106.7}
{"angle": "O7-C6-C11", "value_degrees": 112.5}
{"angle": "C8-C6-C11", "value_degrees": 110.3}